Calculated conformers (isolated molecules, atoms numbered as in the SMILES, hydrogens last, ±0.1 kcal/mol):

**CC(=O)O[C@@H]1C=CCC[C@H]1CO**

conformer  shape                                                                                                             ΔE (kcal/mol)
1          C1-C2-O4-C5 175°; C2-O4-C5-C6 -134°; C9-C10-C11-O12 -174°; C10-C11-O12-H26 -82°; hydrogen bond O12-H···O3 1.99 Å  0.00
2          C1-C2-O4-C5 178°; C2-O4-C5-C6 -159°; C9-C10-C11-O12 -176°; C10-C11-O12-H26 20°; hydrogen bond O12-H···O3 2.19 Å   0.07
3          C1-C2-O4-C5 180°; C2-O4-C5-C6 -76°; C9-C10-C11-O12 -165°; C10-C11-O12-H26 -40°                                    0.37
4          C1-C2-O4-C5 -179°; C2-O4-C5-C6 -135°; C9-C10-C11-O12 -63°; C10-C11-O12-H26 -179°                                  0.78
5          C1-C2-O4-C5 179°; C2-O4-C5-C6 -76°; C9-C10-C11-O12 -174°; C10-C11-O12-H26 64°                                     1.40

**CC(=O)O[C@@H]1CCC=C[C@H]1C(=O)O**

conformer  shape                                                                            ΔE (kcal/mol)
1          C1-C2-O4-C5 -175°; C2-O4-C5-C6 -84°; C9-C10-C11-O12 108°; C10-C11-O13-H25 178°   0.00
2          C1-C2-O4-C5 178°; C2-O4-C5-C6 -161°; C9-C10-C11-O12 114°; C10-C11-O13-H25 179°   0.10
3          C1-C2-O4-C5 180°; C2-O4-C5-C6 -81°; C9-C10-C11-O12 116°; C10-C11-O13-H25 179°    0.70
4          C1-C2-O4-C5 180°; C2-O4-C5-C6 -159°; C9-C10-C11-O12 -65°; C10-C11-O13-H25 -179°  1.84

**CC(=O)O[C@@H]1CCC=C[C@@H]1C(F)(F)F**

conformer  shape                                                      ΔE (kcal/mol)
1          C1-C2-O4-C5 -178°; C2-O4-C5-C6 -161°; C9-C10-C11-F12 48°   0.00
2          C1-C2-O4-C5 -179°; C2-O4-C5-C6 -84°; C9-C10-C11-F12 -173°  0.17
3          C1-C2-O4-C5 179°; C2-O4-C5-C6 -83°; C9-C10-C11-F12 46°     1.35

**CC(=O)O[C@@H]1CCC=C[C@H]1[C@@H]1CO1**

conformer  shape                                                     ΔE (kcal/mol)
1          C1-C2-O4-C5 179°; C2-O4-C5-C6 -82°; C9-C10-C11-C12 30°    0.00
2          C1-C2-O4-C5 180°; C2-O4-C5-C6 -159°; C9-C10-C11-C12 31°   0.67
3          C1-C2-O4-C5 178°; C2-O4-C5-C6 -135°; C9-C10-C11-C12 31°   0.69
4          C1-C2-O4-C5 -180°; C2-O4-C5-C6 -80°; C9-C10-C11-C12 -92°  0.74
5          C1-C2-O4-C5 180°; C2-O4-C5-C6 -81°; C9-C10-C11-C12 30°    1.09

**CC(=O)O[C@@H]1CCC=C[C@@H]1[N+](=O)[O-]**

conformer  shape                                                      ΔE (kcal/mol)
1          C1-C2-O4-C5 -174°; C2-O4-C5-C6 -163°; C9-C10-N11-O12 -42°  0.00
2          C1-C2-O4-C5 -177°; C2-O4-C5-C6 -84°; C9-C10-N11-O12 -3°    1.06
3          C1-C2-O4-C5 179°; C2-O4-C5-C6 -83°; C9-C10-N11-O12 -60°    1.24
4          C1-C2-O4-C5 177°; C2-O4-C5-C6 46°; C9-C10-N11-O12 146°     6.31

**CC(=O)O[C@@H]1CCC=C[C@H]1[Si](C)(C)C**

conformer  shape                                                        ΔE (kcal/mol)
1          C1-C2-O4-C5 -178°; C2-O4-C5-C6 -161°; C9-C10-Si11-C12 -174°  0.00
2          C1-C2-O4-C5 -179°; C2-O4-C5-C6 -87°; C9-C10-Si11-C12 57°     0.46
3          C1-C2-O4-C5 179°; C2-O4-C5-C6 -82°; C9-C10-Si11-C12 -54°     0.78
4          C1-C2-O4-C5 -180°; C2-O4-C5-C6 64°; C9-C10-Si11-C12 -173°    3.06